Conformers (calculated, isolated molecules, atoms numbered as in the SMILES, hydrogens last, ±0.4 kJ/mol):

**C[C@@H]1C[C@@]1(C#N)NS(=O)(=O)c1cc(/C=C\c2ccncn2)c[nH]1**

conformer: shape | ΔE (kJ/mol)
1: C3-C4-N7-S8 142°; C4-N7-S8-O9 176°; N7-S8-C11-C12 78°; C12-C13-C14-C15 -147°; C14-C15-C16-C17 41° | 0.0
2: C3-C4-N7-S8 136°; C4-N7-S8-O9 164°; N7-S8-C11-C12 -95°; C12-C13-C14-C15 151°; C14-C15-C16-C17 -42° | 1.3
3: C3-C4-N7-S8 -75°; C4-N7-S8-O9 53°; N7-S8-C11-C12 -77°; C12-C13-C14-C15 38°; C14-C15-C16-C17 40° | 1.5
4: C3-C4-N7-S8 -67°; C4-N7-S8-O9 64°; N7-S8-C11-C12 92°; C12-C13-C14-C15 -149°; C14-C15-C16-C17 40° | 3.1
5: C3-C4-N7-S8 144°; C4-N7-S8-O9 157°; N7-S8-C11-C12 94°; C12-C13-C14-C15 21°; C14-C15-C16-C17 42° | 18.5

**C[C@@H]1C[C@]1(C#N)NS(=O)(=O)c1cc(/C=C/c2ccncn2)c[nH]1**

1: C3-C4-N7-S8 74°; C4-N7-S8-O9 -54°; N7-S8-C11-C12 77°; C12-C13-C14-C15 -176°; C14-C15-C16-C17 180° | 0.0
2: C3-C4-N7-S8 -152°; C4-N7-S8-O9 29°; N7-S8-C11-C12 77°; C12-C13-C14-C15 -6°; C14-C15-C16-C17 179° | 0.3
3: C3-C4-N7-S8 65°; C4-N7-S8-O9 160°; N7-S8-C11-C12 -91°; C12-C13-C14-C15 174°; C14-C15-C16-C17 -180° | 0.6
4: C3-C4-N7-S8 73°; C4-N7-S8-O9 -55°; N7-S8-C11-C12 77°; C12-C13-C14-C15 2°; C14-C15-C16-C17 2° | 0.8
5: C3-C4-N7-S8 -150°; C4-N7-S8-O9 66°; N7-S8-C11-C12 96°; C12-C13-C14-C15 0°; C14-C15-C16-C17 178° | 3.0